Conformers of O[C@H](c1ccccc1)c1cnoc1 (computed, isolated molecules, atoms numbered as in the SMILES, hydrogens last, from a machine-learned potential, ±0.4 kJ/mol)

| conformer | shape | ΔE (kJ/mol) |
| --- | --- | --- |
| 1 | H14-O1-C2-C3 -53°; O1-C2-C3-C4 -55°; O1-C2-C9-C10 172° | 0.00 |
| 2 | H14-O1-C2-C3 170°; O1-C2-C3-C4 -19°; O1-C2-C9-C10 -124° | 8.41 |
| 3 | H14-O1-C2-C3 55°; O1-C2-C3-C4 -152°; O1-C2-C9-C10 -122° | 13.07 |